Computed bond lengths and angles of CS[C@@H]1CCC[C@H](C#N)N1 (isolated molecules, atoms numbered as in the SMILES, hydrogens last):

| bond | length (Å) |
| --- | --- |
| C1-S2 | 1.804 |
| S2-C3 | 1.804 |
| C3-C4 | 1.520 |
| C4-C5 | 1.526 |
| C5-C6 | 1.523 |
| C6-C7 | 1.527 |
| C7-C8 | 1.468 |
| C8#N9 | 1.156 |
| C7-N10 | 1.462 |
| N10-C3 | 1.460 |

| angle | value (degrees) |
| --- | --- |
| C1-S2-C3 | 101.1 |
| S2-C3-C4 | 114.4 |
| S2-C3-N10 | 109.9 |
| C4-C3-N10 | 109.4 |
| C3-C4-C5 | 110.2 |
| C4-C5-C6 | 110.7 |
| C5-C6-C7 | 109.4 |
| C6-C7-C8 | 110.9 |
| C6-C7-N10 | 109.6 |
| C8-C7-N10 | 109.0 |
| C7-C8-N9 | 179.4 |
| C7-N10-C3 | 111.7 |